Geometry and vibrations, calculated (isolated molecules, Å, at the energy minimum)

**C=C[C@H](N/C=C/C(N)=O)c1ccc(C#N)cc1, C13H13N3O**

30
C13H13N3O
C -0.728 2.376 2.028
N -1.962 3.974 3.654
C 1.357 -0.280 -0.642
C 0.153 1.417 2.533
C -2.397 -2.514 -1.205
H -4.007 -3.310 -0.263
H 0.317 1.349 3.599
C -1.197 -1.707 -0.917
H -1.639 3.207 0.273
C -0.294 1.603 -0.211
C 0.805 0.561 1.659
C -0.951 2.467 0.654
H 1.253 -0.527 -2.708
O -2.729 -2.862 -2.326
H 1.489 -0.182 2.047
H 1.492 -1.238 -0.124
C 3.855 -0.297 -0.633
N 0.662 -0.495 -1.897
H -0.955 -1.464 0.108
C -0.457 -1.281 -1.955
N -3.114 -2.882 -0.099
H 3.870 -1.272 -0.165
H -2.967 -2.416 0.776
C 2.709 0.310 -0.928
C 0.587 0.646 0.285
H -0.477 1.654 -1.275
H -0.778 -1.557 -2.952
H 4.806 0.167 -0.849
H 2.705 1.290 -1.394
C -1.411 3.261 2.926

Vibrational wavenumbers, cm⁻¹: 26, 33, 48, 58, 72, 94, 131, 151, 170, 204, 214, 252, 286, 316, 338, 372, 393, 407, 449, 463, 483, 537, 543, 554, 567, 606, 652, 678, 696, 736, 741, 770, 815, 838, 856, 869, 948, 957, 977, 982, 996, 1004, 1016, 1039, 1068, 1093, 1128, 1167, 1192, 1207, 1221, 1247, 1265, 1297, 1309, 1317, 1326, 1332, 1369, 1423, 1441, 1460, 1517, 1544, 1615, 1627, 1658, 1685, 1694, 1753, 2280, 2988, 3146, 3157, 3177, 3188, 3194, 3198, 3209, 3212, 3243, 3603, 3632, 3739
Zero-point energy: 6.463 eV
Entropy at 298.15 K (vibrations below 60 cm^-1 counted as 60): 547.8 J/(mol K)
Rotational constants (GHz): 0.521, 0.303, 0.214

**CC(C)c1ccc(F)o1, C7H9FO**

18
C7H9FO
C 1.192 0.444 -1.622
O 0.146 -1.274 0.590
C 0.347 0.925 -0.444
H 0.568 0.037 -2.416
H 1.777 1.268 -2.029
H 0.636 1.887 1.485
H 1.920 0.764 1.031
C 1.232 1.519 0.651
C -1.848 -0.349 0.206
C -2.057 -1.638 0.814
H 1.821 2.346 0.254
H -0.343 1.695 -0.796
H 1.882 -0.334 -1.299
C -0.511 -0.168 0.089
F -0.367 -3.235 1.522
C -0.812 -2.112 1.006
H -2.979 -2.128 1.064
H -2.604 0.350 -0.105

Vibrational wavenumbers, cm⁻¹: 53, 116, 163, 225, 261, 276, 320, 410, 431, 506, 618, 628, 702, 702, 779, 833, 893, 935, 967, 974, 1007, 1019, 1080, 1140, 1182, 1225, 1267, 1302, 1338, 1351, 1403, 1413, 1427, 1495, 1500, 1510, 1518, 1641, 1685, 3038, 3040, 3051, 3116, 3121, 3122, 3125, 3261, 3289
Zero-point energy: 3.996 eV
Entropy at 298.15 K (vibrations below 60 cm^-1 counted as 60): 382.3 J/(mol K)
Rotational constants (GHz): 3.202, 1.059, 0.958

**CN(Cc1ccco1)C(=O)CC(F)F, C9H11F2NO2**

25
C9H11F2NO2
H -1.242 0.140 2.256
H 0.588 2.856 -0.989
C -0.834 -3.588 0.190
N -0.286 0.830 0.552
C 0.051 -2.564 0.660
O 1.897 0.275 0.366
F 2.686 2.903 -2.573
H 0.695 1.473 -2.080
C 0.943 0.935 -0.020
C 1.103 1.915 -1.169
O -2.054 -1.842 0.863
C -1.514 1.326 -0.038
F 3.009 3.048 -0.418
H 1.125 -2.573 0.692
C -0.736 -1.533 1.058
H 0.493 -0.216 2.154
H 3.197 1.348 -1.428
H -0.572 -4.555 -0.198
H -3.065 -3.495 0.136
H -2.150 1.736 0.745
H -2.059 0.523 -0.538
C 2.558 2.225 -1.399
C -2.088 -3.097 0.338
C -0.436 -0.180 1.595
H -1.309 2.110 -0.756

Vibrational wavenumbers, cm⁻¹: 20, 34, 42, 54, 74, 101, 141, 151, 210, 255, 273, 332, 372, 421, 480, 550, 564, 592, 612, 632, 649, 746, 766, 827, 844, 888, 898, 911, 914, 961, 1005, 1032, 1072, 1094, 1102, 1147, 1156, 1159, 1179, 1208, 1248, 1255, 1277, 1303, 1347, 1387, 1397, 1426, 1436, 1456, 1462, 1472, 1495, 1500, 1542, 1545, 1642, 1716, 3038, 3065, 3076, 3100, 3124, 3154, 3155, 3178, 3260, 3272, 3291
Zero-point energy: 5.337 eV
Entropy at 298.15 K (vibrations below 60 cm^-1 counted as 60): 498.3 J/(mol K)
Rotational constants (GHz): 1.604, 0.304, 0.291

**COC[C@](O)(CBr)OC, C5H11BrO3**

20
C5H11BrO3
O -0.785 -1.068 1.633
H -0.022 -0.516 -2.972
H 1.088 -1.399 0.830
C 0.544 0.287 0.141
O 1.542 -0.666 0.392
C 1.303 1.604 0.065
H -1.366 0.822 0.996
H -0.023 0.725 2.159
H 1.505 -0.640 -2.074
C -0.474 0.264 1.281
O -0.175 -0.011 -1.027
H 2.070 1.563 -0.700
H -2.097 -2.580 1.376
C -1.924 -1.591 0.963
H -2.796 -0.963 1.154
Br 0.147 3.096 -0.365
H -1.758 -1.657 -0.111
H 1.761 1.823 1.023
C 0.600 -0.049 -2.216
H 0.859 0.958 -2.547

Vibrational wavenumbers, cm⁻¹: 55, 74, 101, 116, 151, 173, 216, 245, 302, 343, 361, 390, 450, 528, 591, 646, 705, 794, 854, 923, 968, 1064, 1098, 1121, 1122, 1174, 1185, 1190, 1224, 1242, 1254, 1295, 1331, 1378, 1448, 1470, 1476, 1484, 1494, 1499, 1512, 1524, 1525, 3027, 3027, 3057, 3103, 3106, 3118, 3121, 3148, 3149, 3187, 3728
Zero-point energy: 4.517 eV
Entropy at 298.15 K (vibrations below 60 cm^-1 counted as 60): 438.5 J/(mol K)
Rotational constants (GHz): 1.725, 0.652, 0.587

**CC(=O)C[C@H]1CC[C@H]1c1ccc(C)cc1, C14H18O**

33
C14H18O
H -0.145 -1.896 -2.306
C -0.578 0.389 1.453
C -0.617 -0.680 0.554
H 2.521 -0.679 4.214
H 3.638 -0.561 2.860
H 1.224 3.088 -1.919
H 2.350 -2.102 1.410
C -0.595 2.130 -1.296
H -2.346 0.227 -2.258
H 1.189 2.568 -0.240
C 1.530 -1.395 1.429
H 0.464 -2.418 -0.112
C -1.757 -0.774 -0.421
C -1.201 -1.628 -2.346
H -3.022 -2.305 -1.333
H 0.496 1.402 3.005
H -0.111 1.024 -3.030
C -1.969 -2.144 -1.110
C 0.456 -1.572 0.563
C 0.496 0.564 2.319
H -1.591 -1.884 -3.329
O -1.720 2.449 -0.973
H 2.881 0.894 3.514
H 0.260 4.006 -0.726
H -1.397 1.096 1.465
H -1.581 -3.024 -0.600
C 0.591 3.019 -1.034
C 1.571 -0.325 2.320
C -1.431 -0.189 -1.840
H -2.644 -0.336 0.034
H 0.627 0.405 -1.570
C 2.717 -0.156 3.277
C -0.306 0.808 -1.974

Vibrational wavenumbers, cm⁻¹: 30, 39, 53, 66, 88, 105, 139, 163, 176, 216, 299, 312, 334, 365, 390, 418, 442, 471, 504, 559, 601, 647, 672, 712, 743, 779, 816, 827, 840, 848, 858, 908, 954, 956, 966, 972, 988, 996, 1009, 1040, 1048, 1064, 1069, 1098, 1136, 1152, 1179, 1196, 1208, 1215, 1231, 1246, 1255, 1268, 1271, 1289, 1316, 1334, 1343, 1379, 1391, 1416, 1417, 1444, 1454, 1474, 1486, 1489, 1497, 1502, 1508, 1555, 1618, 1663, 1769, 3017, 3038, 3038, 3056, 3060, 3068, 3083, 3094, 3104, 3110, 3112, 3126, 3128, 3159, 3164, 3167, 3182, 3190
Zero-point energy: 7.760 eV
Entropy at 298.15 K (vibrations below 60 cm^-1 counted as 60): 514.1 J/(mol K)
Rotational constants (GHz): 0.811, 0.492, 0.361